Relaxed molecules, calculated positions (Å). Atoms in the order of the SMILES, hydrogens last

{"atoms": ["O", "O", "C", "C", "C", "S", "H", "H", "H", "H", "H", "H"],
 "positions": [[-1.006, 1.04, 1.543], [-1.086, -0.369, 1.22], [0.243, -0.834, 1.111], [0.955, -0.413, -0.136], [0.43, 0.122, -1.24], [-1.277, 0.464, -1.516], [-1.239, 1.423, 0.682], [0.808, -0.523, 1.992], [0.141, -1.921, 1.141], [2.025, -0.583, -0.137], [1.077, 0.364, -2.069], [-1.072, 1.23, -2.593]]}

SMILES: OOC/C=C\S


{"atoms": ["C", "O", "C", "C", "C", "C", "C", "O", "C", "C", "C", "O", "C", "C", "H", "H", "H", "H", "H", "H", "H", "H", "H", "H", "H", "H"],
 "positions": [[-1.409, 4.524, 1.729], [-1.821, 3.214, 2.071], [-1.147, 2.187, 1.496], [-0.073, 2.342, 0.624], [0.538, 1.21, 0.087], [0.098, -0.067, 0.405], [0.73, -1.267, -0.215], [-0.027, -1.621, -1.386], [0.41, -2.679, -2.069], [1.473, -3.463, -1.81], [1.745, -4.567, -2.718], [2.67, -5.343, -2.601], [-0.976, -0.204, 1.287], [-1.596, 0.906, 1.828], [-1.504, 4.699, 0.657], [-2.073, 5.194, 2.265], [-0.379, 4.708, 2.038], [0.295, 3.32, 0.358], [1.37, 1.334, -0.594], [1.76, -1.062, -0.516], [0.727, -2.119, 0.468], [-0.219, -2.873, -2.929], [2.137, -3.324, -0.971], [1.034, -4.669, -3.559], [-1.33, -1.193, 1.547], [-2.429, 0.811, 2.509]]}

SMILES: COc1ccc(CO/C=C/C=O)cc1


{"atoms": ["C", "S", "O", "C", "C", "O", "C", "S", "C", "O", "H", "H", "H", "H", "H", "H", "H", "H"],
 "positions": [[2.401, -0.166, 0.949], [1.76, 1.514, 0.953], [2.175, 2.087, -0.346], [0.035, 1.117, 0.799], [-0.72, 1.428, 1.839], [-1.336, 1.733, 2.767], [-0.495, 0.53, -0.466], [-0.895, -1.224, -0.2], [-1.738, -1.461, -1.766], [-1.933, -1.219, 0.859], [2.023, -0.696, 1.82], [2.102, -0.662, 0.028], [3.485, -0.08, 0.99], [-1.417, 1.014, -0.791], [0.262, 0.634, -1.248], [-2.575, -0.767, -1.817], [-1.037, -1.296, -2.583], [-2.099, -2.486, -1.784]]}

SMILES: C[S@@](=O)C(=C=O)C[S@](C)=O


{"atoms": ["C", "C", "C", "C", "C", "Si", "C", "C", "C", "H", "H", "H", "H", "H", "H", "H", "H", "H", "H", "H", "H", "H", "H", "H", "H"],
 "positions": [[-1.585, 3.205, 0.963], [-1.075, 2.015, 1.311], [-1.028, 1.566, 2.742], [-0.547, 1.124, 0.277], [-0.01, -0.093, 0.482], [0.644, -1.187, -0.871], [2.46, -1.518, -0.575], [-0.28, -2.811, -0.848], [0.415, -0.348, -2.523], [-1.982, 3.888, 1.702], [-1.612, 3.516, -0.072], [-0.001, 1.373, 3.054], [-1.586, 0.64, 2.878], [-1.451, 2.325, 3.396], [-0.61, 1.514, -0.736], [0.035, -0.449, 1.51], [3.037, -0.592, -0.595], [2.866, -2.184, -1.338], [2.621, -1.989, 0.396], [0.11, -3.495, -1.603], [-0.187, -3.302, 0.123], [-1.342, -2.663, -1.045], [0.958, 0.596, -2.574], [0.787, -0.988, -3.325], [-0.638, -0.143, -2.725]]}

SMILES: C=C(C)/C=C/[Si](C)(C)C


{"atoms": ["O", "C", "O", "C", "C", "C", "C", "C", "C", "F", "C", "C", "H", "H", "H", "H", "H", "H", "H", "H", "H"],
 "positions": [[0.126, -2.777, 0.424], [-0.861, -2.357, -0.123], [-2.106, -2.69, 0.274], [-0.881, -1.451, -1.324], [0.401, -0.634, -1.457], [0.511, 0.434, -0.4], [-0.144, 1.654, -0.564], [-0.09, 2.641, 0.413], [0.634, 2.385, 1.563], [0.692, 3.332, 2.515], [1.299, 1.191, 1.765], [1.23, 0.216, 0.774], [-1.999, -3.296, 1.019], [-1.017, -2.098, -2.193], [-1.759, -0.81, -1.265], [0.412, -0.17, -2.444], [1.257, -1.305, -1.399], [-0.701, 1.842, -1.473], [-0.59, 3.59, 0.293], [1.854, 1.034, 2.678], [1.733, -0.73, 0.92]]}

SMILES: O=C(O)CCc1ccc(F)cc1


{"atoms": ["C", "S", "C", "O", "C", "O", "S", "C", "H", "H", "H", "H", "H", "H"],
 "positions": [[-0.927, -0.53, 3.193], [-1.306, 0.372, 1.682], [-0.009, -0.287, 0.709], [0.811, -1.094, 1.077], [-0.003, 0.28, -0.713], [-0.822, 1.086, -1.082], [1.301, -0.373, -1.682], [0.933, 0.534, -3.191], [0.068, -0.271, 3.542], [-1.672, -0.232, 3.925], [-0.985, -1.599, 3.013], [1.672, 0.226, -3.924], [-0.066, 0.29, -3.539], [1.005, 1.602, -3.012]]}

SMILES: CSC(=O)C(=O)SC


{"atoms": ["C", "C", "O", "C", "O", "N", "O", "O", "H", "H", "H", "H", "H", "H", "H"],
 "positions": [[1.755, -1.195, 0.088], [0.972, 0.095, 0.002], [1.205, 0.809, 1.202], [-0.503, -0.199, -0.169], [-1.126, 1.097, -0.271], [-2.525, 1.041, -0.354], [-3.034, -0.05, -0.371], [-3.031, 2.126, -0.404], [1.64, -1.78, -0.824], [2.809, -0.972, 0.23], [1.412, -1.786, 0.935], [1.311, 0.681, -0.857], [0.709, 1.63, 1.165], [-0.701, -0.772, -1.072], [-0.894, -0.723, 0.702]]}

SMILES: C[C@H](O)CO[N+](=O)[O-]


{"atoms": ["O", "C", "O", "C", "C", "Br", "C", "C", "C", "C", "C", "S", "H", "H", "H", "H", "H", "H", "H", "H", "H"],
 "positions": [[-2.5, 1.469, 0.609], [-1.94, 0.694, 1.341], [-1.755, 0.933, 2.651], [-1.386, -0.648, 0.945], [-1.461, -0.879, -0.552], [-0.948, -2.741, -0.883], [-0.603, 0.064, -1.398], [0.805, 0.226, -0.918], [1.883, -0.592, -1.121], [3.059, -0.138, -0.462], [2.855, 1.02, 0.232], [1.239, 1.563, 0.078], [-2.142, 1.799, 2.829], [-1.958, -1.409, 1.477], [-0.358, -0.721, 1.301], [-2.489, -0.824, -0.894], [-0.602, -0.299, -2.425], [-1.109, 1.03, -1.393], [1.831, -1.489, -1.718], [4.011, -0.643, -0.507], [3.566, 1.586, 0.809]]}

SMILES: O=C(O)C[C@H](Br)Cc1cccs1